# Geometry (computed, isolated molecules, Å, at the energy minimum)

## O=C(F)C(=O)c1ccc(C(F)(F)F)cc1, C9H4F4O2

19
O=C(F)C(=O)c1ccc(C(F)(F)F)cc1 C9H4F4O2
O 2.9413 0.1152 2.4087
C 2.2373 -0.8049 2.6485
F 2.6657 -1.8669 3.3249
C 0.7450 -0.9253 2.3203
O 0.0271 -1.4241 3.1535
C 0.2551 -0.3850 1.0293
C -1.1284 -0.3561 0.8340
C -1.6508 0.0977 -0.3646
C -0.7868 0.5179 -1.3733
C -1.3488 0.9536 -2.6975
F -1.4607 -0.0844 -3.5370
F -2.5656 1.4880 -2.5696
F -0.5708 1.8592 -3.2949
C 0.5896 0.4890 -1.1899
C 1.1140 0.0401 0.0154
H -1.7752 -0.6943 1.6302
H -2.7187 0.1284 -0.5199
H 1.2480 0.8206 -1.9787
H 2.1829 0.0314 0.1607

Rotational constants (GHz): 1.707, 0.256, 0.236

## O=C(F)C(=O)c1ccc([N+](=O)[O-])cc1, C8H4FNO4

18
O=C(F)C(=O)c1ccc([N+](=O)[O-])cc1 C8H4FNO4
O -1.8835 -0.6287 3.0157
C -0.7668 -1.0055 3.1204
F -0.2056 -1.2398 4.3014
C 0.1903 -1.3594 1.9759
O 0.9405 -2.2912 2.1377
C 0.1167 -0.5783 0.7151
C 0.8691 -1.0492 -0.3654
C 0.8801 -0.3557 -1.5629
C 0.1375 0.8136 -1.6512
N 0.1494 1.5624 -2.9193
O 0.8027 1.0972 -3.8397
O -0.4935 2.5993 -2.9661
C -0.6122 1.3074 -0.5978
C -0.6242 0.5987 0.5967
H 1.4393 -1.9587 -0.2477
H 1.4462 -0.6960 -2.4149
H -1.1713 2.2209 -0.7200
H -1.2147 0.9632 1.4221

Rotational constants (GHz): 2.083, 0.318, 0.281

## O=C(O)C(=O)B(O)O, C2H3BO5

11
O=C(O)C(=O)B(O)O C2H3BO5
O -1.8465 0.8257 0.5510
C -1.3539 0.3255 -0.4286
O -1.9962 0.1621 -1.5748
C 0.0949 -0.1810 -0.4383
O 0.5018 -0.6764 -1.4760
B 1.0216 -0.0543 0.8836
O 0.5513 0.4901 2.0150
O 2.2840 -0.5184 0.8047
H -1.3694 -0.2623 -2.1847
H -0.3667 0.7724 1.9098
H 2.4792 -0.8835 -0.0618

Rotational constants (GHz): 3.517, 1.612, 1.105

## O=C(O)C(=O)C(=O)C(F)(F)F, C4HF3O4

12
O=C(O)C(=O)C(=O)C(F)(F)F C4HF3O4
O 1.1946 -0.5928 -1.4948
C 0.0019 -0.4959 -1.5455
O -0.7225 -0.4868 -2.6556
C -0.8158 -0.3763 -0.2644
O -2.0167 -0.3002 -0.2806
C -0.0149 -0.4137 1.0429
O -0.0853 -1.3470 1.7880
C 0.8455 0.8230 1.3811
F 0.5776 1.8004 0.5099
F 0.5571 1.2546 2.5997
F 2.1333 0.5374 1.3216
H -1.6549 -0.4029 -2.4024

Rotational constants (GHz): 1.862, 0.828, 0.739